Heats of reaction (computed, gas phase, 298.15 K, ±0.4 to 0.8 kcal/mol)

reaction: heat of reaction (kcal/mol)
BC[SiH3] + ClCl (chlorine) = BC([SiH3])Cl + Cl (hydrogen chloride): -24.3
BC[Si](C)(C)C + ClCl (chlorine) = BC(Cl)[Si](C)(C)C + Cl (hydrogen chloride): -25.9
BC[Si](C)(C)C + ClCl (chlorine) = BC[Si](C)(C)CCl + Cl (hydrogen chloride): -26.5
BCc1ccc(C#N)cc1 + ClCl (chlorine) = BCc1ccc(C#N)c(Cl)c1 + Cl (hydrogen chloride): -27.2
BCc1ccc(C#N)cc1 + ClCl (chlorine) = BCc1ccc(C#N)cc1Cl + Cl (hydrogen chloride): -30.8
BCc1ccc(C#N)cc1 + C (methane) = BC + Cc1ccc(C#N)cc1: 1.0
BCc1ccc(C#N)cc1 + ClCl (chlorine) = BC(Cl)c1ccc(C#N)cc1 + Cl (hydrogen chloride): -26.7
BCc1ccc(C(F)(F)F)cc1 + ClCl (chlorine) = BC(Cl)c1ccc(C(F)(F)F)cc1 + Cl (hydrogen chloride): -26.9
BCc1ccc(C(F)(F)F)cc1 + O[N+](=O)[O-] (nitric acid) = BCc1ccc(C(F)(F)F)c([N+](=O)[O-])c1 + O (water): -21.7
BCc1ccc(C(F)(F)F)cc1 + C (methane) = BCc1ccc(C)cc1 + FC(F)F (fluoroform): 5.1
BCc1ccc(C)cc1 + ClCl (chlorine) = BCc1ccc(C)c(Cl)c1 + Cl (hydrogen chloride): -30.1
BCc1ccc(C)cc1 + ClCl (chlorine) = BCc1ccc(C)cc1Cl + Cl (hydrogen chloride): -31.7
BCc1ccc(C)cc1 + ClCl (chlorine) = BCc1ccc(CCl)cc1 + Cl (hydrogen chloride): -27.1
BCc1ccc(OC)cc1 + ClCl (chlorine) = BCc1ccc(OC)cc1Cl + Cl (hydrogen chloride): -31.1
BCc1ccc(OC)cc1 + ClCl (chlorine) = BCc1ccc(OC)c(Cl)c1 + Cl (hydrogen chloride): -27.4
BCc1ccc(OC)cc1 + O[N+](=O)[O-] (nitric acid) = BCc1ccc(OC)c([N+](=O)[O-])c1 + O (water): -24.4
BCc1ccc(OC)cc1 + ClCl (chlorine) = BC(Cl)c1ccc(OC)cc1 + Cl (hydrogen chloride): -28.0